**C52 fullerenes with a closed shell (±17 kJ/mol), calculated**

| cage | pairs of pentagons that share an edge | roundness (shortest over longest axis) | energy above the lowest C52 cage with a closed shell (kJ/mol) |
| --- | --- | --- | --- |
| C52 no. 239 | 11 | 0.71 | 483 |
| C52 no. 84 | 9 | 0.74 | 329 |
| C52 no. 145 | 11 | 0.66 | 539 |
| C52 no. 52 | 11 | 0.65 | 557 |
| C52 no. 375 | 7 | 0.82 | 172 |
| C52 no. 210 | 10 | 0.75 | 430 |
| C52 no. 415 | 8 | 0.77 | 310 |
| C52 no. 313 | 12 | 0.66 | 796 |
| C52 no. 290 | 10 | 0.74 | 455 |
| C52 no. 108 | 13 | 0.71 | 636 |
| C52 no. 316 | 8 | 0.72 | 282 |
| C52 no. 165 | 8 | 0.70 | 282 |

* * *

**C58 fullerenes with a closed shell (±4 kcal/mol)**

cage,pairs of pentagons that share an edge,roundness (shortest over longest axis),energy above the lowest C58 cage with a closed shell (kcal/mol)
C58 no. 733,10,0.65,154.6
C58 no. 371,10,0.65,129.7
C58 no. 705,8,0.74,96.5
C58 no. 1098,8,0.69,122.1
C58 no. 416,8,0.72,89.0
C58 no. 134,10,0.70,119.9
C58 no. 845,9,0.68,133.9
C58 no. 360,10,0.67,137.0
C58 no. 34,11,0.56,168.3
C58 no. 965,8,0.71,102.0
C58 no. 680,7,0.72,73.6
C58 no. 462,9,0.71,109.3
C58 no. 654,8,0.73,80.4
C58 no. 1198,4,0.93,3.2
C58 no. 751,9,0.80,96.4
C58 no. 602,9,0.78,114.7
C58 no. 745,9,0.73,110.6
C58 no. 836,8,0.68,95.1
C58 no. 773,6,0.72,45.1
C58 no. 395,7,0.70,67.9
C58 no. 539,8,0.71,101.0
C58 no. 52,11,0.60,157.2
C58 no. 258,9,0.62,116.0
C58 no. 998,8,0.71,112.8
C58 no. 275,9,0.64,132.8
C58 no. 42,10,0.60,141.0
C58 no. 490,9,0.65,129.3
C58 no. 199,11,0.70,141.4
C58 no. 525,9,0.71,111.2
C58 no. 605,7,0.77,67.9

* * *

**C60 fullerenes with a closed shell (from a machine-learned potential, ±17 kJ/mol)**

cage,pairs of pentagons that share an edge,roundness (shortest over longest axis),energy above the lowest C60 cage with a closed shell (kJ/mol)
C60 no. 1556,5,0.78,441
C60 no. 1059,7,0.84,594
C60 no. 441,8,0.74,709
C60 no. 413,8,0.65,757

* * *

**Isomers of C60 with a closed shell (machine-learned potential, ±4 kcal/mol)**

cage,pairs of pentagons that share an edge,roundness (shortest over longest axis),energy above the lowest C60 cage with a closed shell (kcal/mol)
C60 no. 831,6,0.78,131.0
C60 no. 548,7,0.71,147.9
C60 no. 1347,7,0.81,151.2
C60 no. 1163,7,0.69,157.7
C60 no. 842,7,0.80,160.9
C60 no. 1473,7,0.72,162.9
C60 no. 1720,8,0.87,176.0
C60 no. 1224,8,0.68,195.8
C60 no. 977,9,0.71,204.1
C60 no. 700,9,0.67,215.3
C60 no. 150,10,0.61,226.9
C60 no. 46,11,0.55,250.6